Calculated geometry (gas phase, Å, at the energy minimum):

**CO[C@H](CO)c1ccccc1NC(=O)c1cc2ccccc2cn1, C19H18N2O3**

Rotational constants (GHz): 0.522, 0.122, 0.108

42
CO[C@H](CO)c1ccccc1NC(=O)c1cc2ccccc2cn1 C19H18N2O3
O -4.27 -0.79 -0.74
H -4.03 -2.93 3.81
H 5.11 5.11 -1.60
C 2.02 2.29 0.35
C 3.51 2.50 -3.06
C -1.39 -1.01 1.71
H 3.77 4.38 0.34
C 3.70 3.86 -0.61
H -4.27 -0.57 0.19
H 0.64 -3.48 -1.08
H 1.78 0.41 -2.97
C -2.43 -1.49 3.84
C 4.35 3.58 -2.92
H 2.03 2.76 1.32
H -2.94 -1.18 -2.21
H -0.89 -4.34 -0.77
C 4.44 4.26 -1.69
H -2.33 -0.06 -0.99
C -3.29 -2.39 3.23
C 2.74 2.07 -1.95
O 0.34 1.29 2.35
C 1.20 1.21 0.14
O -0.98 -2.28 -0.99
N -0.44 -0.34 0.92
C 2.82 2.75 -0.72
H -2.49 -1.31 4.90
C -0.31 -3.44 -0.54
H -2.87 -3.03 -0.62
C -3.19 -2.60 1.86
H -0.30 -0.68 -0.02
C -2.92 -0.96 -1.14
H 3.43 1.97 -4.00
H -0.12 -3.40 0.53
C 0.33 0.73 1.27
C -2.27 -2.14 -0.41
C -2.25 -1.92 1.08
H 4.94 3.91 -3.76
H -3.85 -3.31 1.37
C -1.48 -0.80 3.09
N 1.12 0.53 -1.04
H -0.82 -0.09 3.56
C 1.86 0.96 -2.03

**CO[C@H](CO)c1ccncc1, C8H11NO2**

Rotational constants (GHz): 2.016, 0.693, 0.622

22
CO[C@H](CO)c1ccncc1 C8H11NO2
H 3.65 -0.53 -0.12
H 1.14 -3.39 -1.65
C -0.93 0.30 0.35
H -0.29 0.33 2.38
C 0.11 -1.71 -0.78
O -0.73 1.69 0.23
H -1.72 1.88 -1.58
C -0.77 2.14 -1.11
C 2.63 -0.85 -0.30
H 0.04 1.70 -1.70
C 1.24 -2.44 -1.15
H -1.81 0.00 -0.22
C 1.56 -0.06 0.11
O -2.32 0.75 2.27
H -0.65 3.22 -1.10
H -1.37 -1.01 1.99
C 0.27 -0.49 -0.13
C -1.18 0.04 1.82
N 2.49 -2.03 -0.91
H 1.74 0.89 0.60
H -2.20 1.66 1.99
H -0.88 -2.10 -1.00

**CO[C@H](CO)c1cnncn1, C6H9N3O2**

Rotational constants (GHz): 2.038, 0.732, 0.624

20
CO[C@H](CO)c1cnncn1 C6H9N3O2
C 0.80 -0.39 -2.91
H 0.78 -0.09 3.09
C 0.20 -0.41 0.67
H -2.13 -1.32 1.47
O 1.55 -0.48 2.67
H 1.68 1.02 1.24
N 0.33 0.77 -3.36
H 1.25 -1.03 -3.65
C 0.21 -0.00 -0.78
H 2.33 -0.58 0.80
C -2.09 -0.26 1.20
N 0.77 -0.83 -1.65
N -0.23 1.60 -2.48
H -2.40 -0.16 0.15
H 0.05 -1.49 0.73
H -0.75 1.92 -0.53
C 1.52 -0.06 1.32
C -0.29 1.23 -1.21
H -2.77 0.30 1.83
O -0.80 0.27 1.41